## Isomers, computed (gas phase, 298.15 K)

### C12H12N6O (±0.3 kcal/mol)

{"isomer": "c1cnnc(OC/N=N\\c2ccc3c(n2)NCC3)c1", "delta_h_relative_to_the_lowest_isomer_listed_kcal_per_mol": 5.9}
{"isomer": "c1cnnc(OC/N=N/c2ccc3c(n2)NCC3)c1", "delta_h_relative_to_the_lowest_isomer_listed_kcal_per_mol": 0.0}

### C14H13NS (±0.7 kcal/mol)

{"isomer": "C(=C\\Cc1ccccc1)/C=N/c1cccs1", "delta_h_relative_to_the_lowest_isomer_listed_kcal_per_mol": 13.4}
{"isomer": "C1=C(c2ccncc2)[C@H](c2cccs2)CC1", "delta_h_relative_to_the_lowest_isomer_listed_kcal_per_mol": 0.0}

### C14H14O2 (±0.7 kcal/mol)

{"isomer": "C#C/C=C\\[C@H](OC=C)c1ccc(OC)cc1", "delta_h_relative_to_the_lowest_isomer_listed_kcal_per_mol": 100.7}
{"isomer": "C=CO[C@H](/C=C\\C#CC)Oc1ccccc1", "delta_h_relative_to_the_lowest_isomer_listed_kcal_per_mol": 91.9}
{"isomer": "CC#C[C@H]1COC(=O)[C@@H]1Cc1ccccc1", "delta_h_relative_to_the_lowest_isomer_listed_kcal_per_mol": 43.0}
{"isomer": "COc1ccc(C)c(Oc2ccccc2)c1", "delta_h_relative_to_the_lowest_isomer_listed_kcal_per_mol": 31.0}
{"isomer": "CCc1cccc2ccc(C(=O)OC)cc12", "delta_h_relative_to_the_lowest_isomer_listed_kcal_per_mol": 0.0}

### C8H10O2SSi (±0.2 kcal/mol)

{"isomer": "O=C(/C=C(/O)[SiH3])Cc1cccs1", "delta_h_relative_to_the_lowest_isomer_listed_kcal_per_mol": 3.9}
{"isomer": "O=C(/C=C(\\O)[SiH3])Cc1cccs1", "delta_h_relative_to_the_lowest_isomer_listed_kcal_per_mol": 0.0}

### C10H13NO4 (±0.2 kcal/mol)

{"isomer": "COC(=O)C/C(=N/Cc1ccco1)OC", "delta_h_relative_to_the_lowest_isomer_listed_kcal_per_mol": 3.9}
{"isomer": "COC(=O)C/C(=N\\Cc1ccco1)OC", "delta_h_relative_to_the_lowest_isomer_listed_kcal_per_mol": 0.0}

### C9H13ClO (±0.5 kcal/mol)

{"isomer": "ClC[C@H]1CCC=C[C@@H]1[C@H]1CO1", "delta_h_relative_to_the_lowest_isomer_listed_kcal_per_mol": 31.1}
{"isomer": "CC(=O)C/C(=C/CCl)C1CC1", "delta_h_relative_to_the_lowest_isomer_listed_kcal_per_mol": 29.2}
{"isomer": "OCC[C@@H]1C=C[C@H](CCl)C=C1", "delta_h_relative_to_the_lowest_isomer_listed_kcal_per_mol": 19.8}
{"isomer": "CC(=O)C[C@H]1CCC=C[C@H]1Cl", "delta_h_relative_to_the_lowest_isomer_listed_kcal_per_mol": 0.0}